Electron affinities of radicals, computed (isolated molecules, 298.15 K, from a machine-learned potential, ±0.5 kcal/mol)

radical,anion,electron affinity (kcal/mol)
CC(=O)OCC(=O)CC[NH],CC(=O)OCC(=O)CC[NH-],32.4
[CH2]C(=O)NCC(=O)Cc1ccccc1,[CH2-]C(=O)NCC(=O)Cc1ccccc1,45.3
CC(=O)O[CH]C(=O)CC(C)C,CC(=O)O[CH-]C(=O)CC(C)C,46.1
CC(=O)N[CH]C(=O)Cc1ccccc1,CC(=O)N[CH-]C(=O)Cc1ccccc1,46.5
CC(=O)OCC(=O)[CH]C(C)C,CC(=O)OCC(=O)[CH-]C(C)C,47.0
CC(=O)O[CH]C(=O)CCN,CC(=O)O[CH-]C(=O)CCN,47.4
CC(=O)OCC(=O)[CH]C(C)(C)C,CC(=O)OCC(=O)[CH-]C(C)(C)C,49.1
CC(=O)OCC(=O)[CH]CN,CC(=O)OCC(=O)[CH-]CN,49.5
CC(=O)O[CH]C(=O)CC(C)(C)C,CC(=O)O[CH-]C(=O)CC(C)(C)C,50.2
[CH2]C(=O)OCC(=O)CC(C)C,[CH2-]C(=O)OCC(=O)CC(C)C,50.8
[CH2]C(=O)OCC(=O)CCN,[CH2-]C(=O)OCC(=O)CCN,51.0
[CH2]C(=O)OCC(=O)CC(C)(C)C,[CH2-]C(=O)OCC(=O)CC(C)(C)C,51.1
CC(=O)OCC(=O)[CH]Br,CC(=O)OCC(=O)[CH-]Br,52.8
CC(=O)O[CH]C(=O)CBr,CC(=O)O[CH-]C(=O)CBr,55.5
[CH2]C(=O)OCC(=O)CBr,[CH2-]C(=O)OCC(=O)CBr,56.8
CC(=O)NCC(=O)[CH]c1ccccc1,CC(=O)NCC(=O)[CH-]c1ccccc1,57.6
[CH2]C(=O)OCC(=O)CC(N)=O,[CH2-]C(=O)OCC(=O)CC(N)=O,58.2
CC(=O)OCC(=O)[CH]C(N)=O,CC(=O)OCC(=O)[CH-]C(N)=O,70.7
CC(=O)[N]CC(=O)Cc1ccccc1,CC(=O)[N-]CC(=O)Cc1ccccc1,72.7
CC(=O)OCC(=O)CC([NH])=O,CC(=O)OCC(=O)CC([NH-])=O,78.8